# Proton affinities, calculated (isolated molecules, 298.15 K, machine-learned potential, ±0.5 kcal/mol)

## CC1Cc2cnoc2C1

| ion formed | atom | proton affinity (kcal/mol) |
| --- | --- | --- |
| CC1Cc2c[nH+]oc2C1 | N | 212.9 |

## CC1NCC([N+](=O)[O-])O1

| ion formed | atom | proton affinity (kcal/mol) |
| --- | --- | --- |
| CC1[NH2+]CC([N+](=O)[O-])O1 | N | 206.8 |